## Bond strengths of OCCC1CCC(B(O)O)C1B(O)O, calculated (gas phase, 298.15 K, from a machine-learned potential, ±0.03 eV)

bond	radicals formed	bond dissociation enthalpy (eV)
C-O	[OH] (hydroxyl radical) + [CH2]CC1CCC(B(O)O)C1B(O)O	4.360
C-C	[CH2]O + [CH2]C1CCC(B(O)O)C1B(O)O	4.009
C-C	[CH2]CO + OB(O)C1[CH]CCC1B(O)O	4.058
C-B	OCCC1CC[CH]C1B(O)O + O[B]O	4.276
B-O	O[B]C1CCC(CCO)C1B(O)O + [OH] (hydroxyl radical)	6.495
C-B	OCCC1[CH]C(B(O)O)CC1 + O[B]O	4.492
B-O	O[B]C1C(CCO)CCC1B(O)O + [OH] (hydroxyl radical)	6.610
O-H	[O]CCC1CCC(B(O)O)C1B(O)O + [H] (hydrogen atom)	4.748
C-H	O[CH]CC1CCC(B(O)O)C1B(O)O + [H] (hydrogen atom)	4.344
C-H	OC[CH]C1CCC(B(O)O)C1B(O)O + [H] (hydrogen atom)	4.449
C-H	OCC[C]1CCC(B(O)O)C1B(O)O + [H] (hydrogen atom)	4.321
C-H	OCCC1[CH]CC(B(O)O)C1B(O)O + [H] (hydrogen atom)	4.378
C-H	OCCC1C[CH]C(B(O)O)C1B(O)O + [H] (hydrogen atom)	4.311
C-H	OCCC1CC[C](B(O)O)C1B(O)O + [H] (hydrogen atom)	3.914
O-H	[O]B(O)C1CCC(CCO)C1B(O)O + [H] (hydrogen atom)	4.889
C-H	OCCC1CCC(B(O)O)[C]1B(O)O + [H] (hydrogen atom)	3.890
O-H	[O]B(O)C1C(CCO)CCC1B(O)O + [H] (hydrogen atom)	5.078